## Enthalpies of homolysis of OB(O)c1[nH]nnc1COc1ccccc1, computed (isolated molecules, 298.15 K, machine-learned potential, ±3 kJ/mol)

bond,radicals formed,enthalpy of homolysis (kJ/mol)
B-O,hydroxyl radical ([OH]) + O[B]c1[nH]nnc1COc1ccccc1,638
C-B,O[B]O + [c]1[nH]nnc1COc1ccccc1,571
C-C,OB(O)c1[c]nn[nH]1 + [CH2]Oc1ccccc1,470
C-O,[CH2]c1nn[nH]c1B(O)O + phenoxy radical ([O]c1ccccc1),255
C-O,[O]Cc1nn[nH]c1B(O)O + phenyl radical ([c]1ccccc1),427
O-H,[O]B(O)c1[nH]nnc1COc1ccccc1 + hydrogen atom ([H]),501
N-H,OB(O)C1=C(COc2ccccc2)N=N[N]1 + hydrogen atom ([H]),476
C-H,OB(O)c1[nH]nnc1[CH]Oc1ccccc1 + hydrogen atom ([H]),368
C-H,OB(O)c1[nH]nnc1COc1[c]cccc1 + hydrogen atom ([H]),479
C-H,OB(O)c1[nH]nnc1COc1c[c]ccc1 + hydrogen atom ([H]),472
C-H,OB(O)c1[nH]nnc1COc1cc[c]cc1 + hydrogen atom ([H]),476